# Reaction energies, computed (isolated molecules, 298.15 K, ±2 kJ/mol)

reaction: type; heat of reaction (kJ/mol)
C=NOC(=O)CO + ClCl ⇌ C=NOC(=O)C(O)Cl + Cl: chlorination of a saturated carbon; -122
C#CCCOC=CCl + Cl ⇌ C#CCCOCC(Cl)Cl: addition of hydrogen chloride to the C=C bond; -44
C#CCCS + [H][H] ⇌ C=CCCS: hydrogenation of the C#C bond to C=C; -168